## Computed reaction thermochemistry (gas phase, 298.15 K, from a machine-learned potential, ±4 kJ/mol)

reaction: type | ΔH (kJ/mol)
- COP(=O)(OC)OCC(=O)OCS(C)(=O)=O + water (O) -> COP(=O)(O)OC + CS(=O)(=O)COC(=O)CO: hydrolysis of the phosphate | 13.0
- COP(=O)(OC)OCC(=O)OCS(C)(=O)=O + methane (C) -> CCOP(=O)(OC)OC + CS(=O)(=O)COC=O: exchange of groups with methane | 38.0
- C#CCN(C)C(C)=O + methane (C) -> acetylene (C#C) + CCN(C)C(C)=O: exchange of groups with methane | 19.7
- C#CCN(C)C(C)=O + chlorine (ClCl) -> C#CC(Cl)N(C)C(C)=O + hydrogen chloride (Cl): chlorination of a saturated carbon | -120.3
- CSc1cccc(C(N)=O)c1 + nitric acid (O[N+](=O)[O-]) -> CSc1ccc([N+](=O)[O-])c(C(N)=O)c1 + water (O): nitration of the aromatic ring with nitric acid | -102.8
- CSc1cccc(C(N)=O)c1 + hydrogen peroxide (OO) -> CS(=O)c1cccc(C(N)=O)c1 + water (O): oxidation of the sulfur atom with hydrogen peroxide | -211.7
- Cc1ccc(CSC(=O)Cc2ccncc2)cc1 + chlorine (ClCl) -> O=C(Cc1ccncc1)SCc1ccc(CCl)cc1 + hydrogen chloride (Cl): chlorination of a saturated carbon | -114.7
- Cc1ccc(CSC(=O)Cc2ccncc2)cc1 + chlorine (ClCl) -> Cc1ccc(CSC(=O)Cc2ccncc2)c(Cl)c1 + hydrogen chloride (Cl): chlorination of the aromatic ring | -124.8
- NC(=O)c1cccc2cc(C3CC3)[nH]c12 + nitric acid (O[N+](=O)[O-]) -> NC(=O)c1ccc([N+](=O)[O-])c2cc(C3CC3)[nH]c12 + water (O): nitration of the aromatic ring with nitric acid | -129.6
- NC(=O)c1cccc2cc(C3CC3)[nH]c12 + chlorine (ClCl) -> NC(=O)c1cccc2cc(C3CC3Cl)[nH]c12 + hydrogen chloride (Cl): chlorination of a saturated carbon | -116.9
- CS(=O)C1C(=O)NC(=O)C1c1ccncc1 + chlorine (ClCl) -> CS(=O)C1C(=O)NC(=O)C1(Cl)c1ccncc1 + hydrogen chloride (Cl): chlorination of a saturated carbon | -97.9
- CS(=O)C1C(=O)NC(=O)C1c1ccncc1 + chlorine (ClCl) -> CS(=O)C1C(=O)NC(=O)C1c1ccnc(Cl)c1 + hydrogen chloride (Cl): chlorination of the aromatic ring | -127.9